Calculated positions (Å), relaxed positions (Å), forces (eV/Å, ±0.009) and work on the way back, half of force times distance (eV), distorted molecules. Atoms in the order of the SMILES, hydrogens last

## C=C[C@H](COC)N/C=C\P(C)C

C1: at (-0.783, 1.887, -3.429); relaxed (-0.775, 1.885, -3.461); force (0.974, 0.661, -1.117); work (0.021)
C2: at (-1.117, 0.914, -2.595); relaxed (-1.131, 0.950, -2.584); force (-1.323, 0.788, -0.215); work (0.022)
C3: at (-0.186, 0.089, -1.838); relaxed (-0.155, 0.093, -1.836); force (2.055, -0.019, -0.076); work (0.032)
C4: at (-0.311, -1.335, -2.279); relaxed (-0.295, -1.349, -2.287); force (1.594, -0.771, -1.037); work (0.022)
O5: at (0.622, -2.150, -1.543); relaxed (0.604, -2.133, -1.536); force (-0.893, 1.105, -0.093); work (0.017)
C6: at (0.460, -3.504, -1.834); relaxed (0.468, -3.504, -1.828); force (-0.415, -0.451, -0.855); work (-0.004)
N7: at (-0.430, 0.156, -0.416); relaxed (-0.415, 0.135, -0.405); force (0.464, -2.139, 0.228); work (0.027)
C8: at (-0.307, 1.322, 0.234); relaxed (-0.324, 1.344, 0.252); force (-0.566, 2.741, 0.737); work (0.042)
C9: at (0.003, 1.543, 1.539); relaxed (0.015, 1.525, 1.544); force (0.232, -1.441, -0.343); work (0.014)
P10: at (0.507, 0.160, 2.641); relaxed (0.517, 0.175, 2.626); force (0.461, 0.492, -1.228); work (0.015)
C11: at (-0.723, 0.313, 3.927); relaxed (-0.752, 0.322, 3.950); force (-2.020, 1.673, 0.259); work (0.040)
C12: at (1.904, 0.977, 3.497); relaxed (1.917, 0.985, 3.498); force (0.558, -0.486, -0.131); work (0.002)
H13: at (0.294, 2.084, -3.649); relaxed (0.268, 2.095, -3.660); force (-0.998, -0.047, 0.270); work (0.011)
H14: at (-1.518, 2.477, -4.004); relaxed (-1.511, 2.461, -4.002); force (0.448, -0.465, 0.521); work (0.006)
H15: at (-2.171, 0.740, -2.412); relaxed (-2.179, 0.757, -2.378); force (-0.084, -0.126, 0.068); work (0.000)
H16: at (0.865, 0.405, -2.109); relaxed (0.865, 0.422, -2.072); force (-0.753, -0.152, 0.379); work (0.006)
H17: at (-1.309, -1.672, -2.136); relaxed (-1.325, -1.687, -2.119); force (-1.005, -0.507, 0.301); work (0.014)
H18: at (-0.083, -1.404, -3.384); relaxed (-0.073, -1.423, -3.357); force (-0.161, 0.065, 0.976); work (0.012)
H19: at (-0.568, -3.889, -1.613); relaxed (-0.544, -3.853, -1.609); force (0.648, 0.401, -0.190); work (0.015)
H20: at (1.166, -4.035, -1.216); relaxed (1.175, -4.041, -1.202); force (0.199, -0.246, 0.079); work (0.002)
H21: at (0.698, -3.669, -2.913); relaxed (0.691, -3.708, -2.880); force (-0.243, -0.186, 0.683); work (0.016)
H22: at (-0.003, -0.640, 0.088); relaxed (0.017, -0.636, 0.089); force (-0.386, 0.560, -0.438); work (-0.003)
H23: at (-0.631, 2.204, -0.366); relaxed (-0.605, 2.195, -0.357); force (0.402, -0.700, 0.371); work (0.010)
H24: at (-0.045, 2.542, 1.929); relaxed (-0.035, 2.536, 1.934); force (-0.038, 0.356, 0.051); work (-0.001)
H25: at (-1.721, -0.035, 3.548); relaxed (-1.716, -0.006, 3.564); force (0.895, 0.362, 0.335); work (0.010)
H26: at (-0.473, -0.275, 4.773); relaxed (-0.480, -0.321, 4.787); force (0.282, -0.707, 0.773); work (0.021)
H27: at (-0.839, 1.387, 4.306); relaxed (-0.843, 1.349, 4.305); force (0.105, -1.279, -0.596); work (0.024)
H28: at (1.589, 1.924, 3.899); relaxed (1.634, 1.970, 3.874); force (-0.032, 0.580, 0.013); work (0.012)
H29: at (2.766, 1.098, 2.812); relaxed (2.756, 1.095, 2.815); force (-0.509, -0.014, 0.431); work (0.003)
H30: at (2.204, 0.363, 4.351); relaxed (2.234, 0.365, 4.336); force (0.108, -0.046, -0.157); work (0.003)

Sum of the work: 0.411 eV. Energy above the relaxed shape: 0.413 eV

## COC/C=C\C=C\CC(=O)O

C1: at (-1.100, 0.878, -3.348); relaxed (-1.100, 0.878, -3.348); force (0.000, 0.036, -0.033); work (0.000)
O2: at (-0.779, -0.469, -3.621); relaxed (-0.779, -0.469, -3.621); force (0.350, 0.023, 0.165); work (0.000)
C3: at (-0.408, -1.174, -2.450); relaxed (-0.408, -1.174, -2.450); force (-2.842, -0.357, 0.459); work (0.000)
C4: at (0.769, -0.722, -1.794); relaxed (0.932, -0.744, -1.937); force (5.686, -2.084, -8.733); work (1.111)
C5: at (1.205, -0.248, -0.720); relaxed (1.205, -0.248, -0.720); force (-0.039, 1.998, 5.457); work (0.000)
C6: at (0.253, -0.017, 0.354); relaxed (0.253, -0.017, 0.354); force (0.184, 0.375, 1.021); work (0.000)
C7: at (0.618, 0.460, 1.551); relaxed (0.618, 0.460, 1.551); force (-0.122, -0.017, -0.018); work (0.000)
C8: at (-0.348, 0.709, 2.669); relaxed (-0.348, 0.709, 2.669); force (0.001, 0.007, 0.052); work (0.000)
C9: at (-0.066, -0.177, 3.856); relaxed (-0.066, -0.177, 3.856); force (-0.045, 0.009, 0.004); work (0.000)
O10: at (-0.814, -1.000, 4.312); relaxed (-0.814, -1.000, 4.312); force (0.016, 0.011, -0.011); work (0.000)
O11: at (1.159, 0.061, 4.371); relaxed (1.159, 0.061, 4.371); force (0.023, -0.006, 0.007); work (0.000)
H12: at (-0.244, 1.423, -2.941); relaxed (-0.244, 1.423, -2.941); force (0.001, 0.002, -0.011); work (0.000)
H13: at (-1.928, 0.945, -2.635); relaxed (-1.928, 0.945, -2.635); force (-0.011, -0.013, 0.008); work (0.000)
H14: at (-1.401, 1.330, -4.289); relaxed (-1.401, 1.330, -4.289); force (0.016, -0.013, 0.025); work (0.000)
H15: at (-0.369, -2.223, -2.744); relaxed (-0.369, -2.223, -2.744); force (0.244, 0.106, 0.100); work (0.000)
H16: at (-1.186, -1.067, -1.689); relaxed (-1.186, -1.067, -1.689); force (-0.799, -0.252, -0.246); work (0.000)
H17: at (1.744, -0.848, -2.646); relaxed (1.744, -0.848, -2.646); force (-2.612, 0.321, 2.150); work (0.000)
H18: at (2.234, 0.012, -0.495); relaxed (2.234, 0.012, -0.495); force (-0.056, -0.133, -0.367); work (0.000)
H19: at (-0.793, -0.235, 0.177); relaxed (-0.793, -0.235, 0.177); force (0.007, -0.008, -0.022); work (0.000)
H20: at (1.663, 0.673, 1.750); relaxed (1.663, 0.673, 1.750); force (-0.002, 0.001, -0.003); work (0.000)
H21: at (-0.269, 1.744, 3.008); relaxed (-0.269, 1.744, 3.008); force (-0.005, -0.013, 0.001); work (0.000)
H22: at (-1.370, 0.518, 2.352); relaxed (-1.370, 0.518, 2.352); force (0.010, 0.003, 0.001); work (0.000)
H23: at (1.266, -0.551, 5.110); relaxed (1.266, -0.551, 5.110); force (-0.004, 0.005, -0.009); work (0.000)

Sum of the work: 1.111 eV. Energy above the relaxed shape: 1.243 eV